Calculated positions (Å), displacements from the relaxed shape (Å), forces (eV/Å, ±0.009) and work on the way back, half of force times distance (eV), a distorted molecule. Atoms in the order of the SMILES, hydrogens last

**COC(=O)COC(=O)/C=C\c1ccc(C#N)cc1**

atom,x (Å),y (Å),z (Å),dx (Å),dy (Å),dz (Å),Fx (eV/Å),Fy (eV/Å),Fz (eV/Å),work (eV)
C1,-1.264,4.337,0.055,-0.052,0.002,0.023,3.394,0.344,0.608,0.081
O2,-0.401,3.815,-1.093,0.038,-0.055,-0.008,-3.138,0.702,1.757,0.086
C3,-0.729,2.521,-1.395,-0.143,-0.052,-0.036,8.888,6.966,-4.690,0.732
O4,-1.228,1.736,-0.806,0.073,-0.083,-0.048,-6.720,-6.798,6.031,0.108
C5,0.270,2.213,-2.470,0.000,0.010,0.084,-1.914,-0.733,-3.947,0.169
O6,0.141,0.834,-2.875,-0.011,0.009,-0.028,1.093,-0.951,0.597,0.019
C7,0.826,-0.023,-1.980,0.079,-0.041,-0.045,-4.637,-1.489,-3.310,0.078
O8,1.370,0.436,-1.077,-0.054,-0.002,-0.043,2.951,1.013,3.447,0.155
C9,0.442,-1.528,-2.259,-0.027,-0.129,-0.008,1.588,6.083,-1.839,0.406
C10,0.247,-2.355,-1.306,-0.069,0.016,0.037,0.688,-5.700,0.724,0.056
C11,0.290,-2.299,0.146,0.016,-0.052,0.025,-1.261,2.363,0.622,0.064
C12,0.862,-3.307,0.908,0.034,-0.038,0.012,-0.026,-0.930,0.839,-0.022
C13,0.832,-3.290,2.303,0.026,-0.086,0.023,-1.572,4.111,-1.151,0.210
C14,0.212,-2.082,2.906,0.010,0.032,0.000,1.908,-3.497,0.303,0.046
C15,0.202,-1.992,4.320,0.034,0.049,-0.018,0.175,-0.260,-5.616,-0.047
N16,0.139,-2.003,5.428,-0.003,-0.023,-0.067,-0.243,0.098,6.452,0.217
C17,-0.352,-1.099,2.179,0.031,0.002,0.036,-0.318,0.320,-2.253,0.045
C18,-0.343,-1.186,0.789,0.004,-0.016,0.029,0.630,-0.715,-0.980,0.007
H19,-0.971,5.459,0.090,0.033,0.064,-0.018,-0.839,-2.096,0.073,0.082
H20,-2.302,4.132,-0.130,-0.033,-0.026,0.016,-0.307,0.096,-0.136,-0.003
H21,-0.887,3.772,1.007,0.019,-0.044,0.071,-0.883,1.223,-1.687,0.095
H22,-0.085,2.740,-3.399,0.000,0.002,0.031,0.605,-0.226,0.813,-0.012
H23,1.285,2.467,-2.297,-0.016,-0.014,0.051,0.564,0.350,0.666,-0.010
H24,0.432,-1.641,-3.321,0.040,-0.008,-0.017,-0.208,-0.988,-0.294,-0.002
H25,0.288,-3.433,-1.716,0.100,-0.055,0.008,-0.698,1.382,0.819,0.070
H26,1.299,-4.178,0.432,0.008,-0.062,0.024,0.046,0.150,-0.165,0.006
H27,1.350,-3.997,2.862,0.103,-0.007,-0.015,0.458,-1.049,1.045,-0.019
H28,-0.816,-0.262,2.616,0.049,0.009,-0.020,-0.395,0.795,0.724,0.013
H29,-0.776,-0.390,0.161,0.038,-0.004,-0.020,0.171,-0.568,0.546,0.001

Sum of the work: 2.631 eV. Energy above the relaxed shape: 2.706 eV